**Electron affinities of radicals, calculated (gas phase, 298.15 K, ±0.02 eV)**

radical: anion, electron affinity (eV)
CSCOC(=O)NC[NH]: CSCOC(=O)NC[NH-], 1.602
CO[CH]C(=O)OCBr: CO[CH-]C(=O)OCBr, 1.864
[CH2]C(=O)NC1CN1C#N: [CH2-]C(=O)NC1CN1C#N, 2.208
N#C[CH]C(O)CC#N: N#C[CH-]C(O)CC#N, 2.460
[O]c1cc(F)ccn1: [O-]c1cc(F)ccn1, 3.012
CSCOC(=O)[N]CN: CSCOC(=O)[N-]CN, 3.107
N#CCC([O])CC#N: N#CCC([O-])CC#N, 3.255
CC(=O)[N]C1CN1C#N: CC(=O)[N-]C1CN1C#N, 3.495